Reaction enthalpies from bond strengths (computed, isolated molecules, 298.15 K, bond dissociation enthalpies in kcal/mol, ±0.5 kcal/mol):

CP(C)c1cccnc1 (3-dimethylphosphinopyridine) + Br (hydrogen bromide) → Brc1cccnc1 (3-bromopyridine) + CPC
Broken: C-P in CP(C)c1cccnc1 (3-dimethylphosphinopyridine) 85.5, Br-H in Br (hydrogen bromide) 87.2
Formed: C-Br in Brc1cccnc1 (3-bromopyridine) 81.7, P-H in CPC 80.1
ΔH = 172.7 - 161.8 = 10.9 kcal/mol